Isomers (computed, isolated molecules, 298.15 K):

C17H21N5O (±1 kcal/mol):

isomer: enthalpy above the lowest of these (kcal/mol)
OC[C@@H]1Cc2cc(CN[C@H]3CNCc4cncnc43)ccc2N1: 26.1
c1cc2c(cn1)[C@@H](NCc1ccc(N[C@H]3CCNC3)cn1)CO2: 37.8
O=C(Nc1cccc2cncnc12)[C@@H]1C[C@@H]2NCCCC[C@@H]2N1: 0.0
CCN(c1cc(N)cc(C(C)=O)c1)[C@@H]1CCCc2nnncc21: 51.4
COCC(C)(C)c1cc(CNc2ccccc2C#N)nc(N)n1: 10.0
O=C(Nc1cnc2cnncc2c1)N1CC[C@@H]2CCCCC[C@@H]21: 17.7
CN(C)c1cccc(OCc2ccc3nn[nH]c3c2N(C)C)c1: 61.9
NC(=O)[C@@]12CCCN[C@]1(CNc1ccc3nnccc3c1)CC2: 34.1

C8H13NOS (±0.2 kcal/mol):

C=C[C@@H](N/C=C\SC)[C@@H]1CO1: 0.0
C=C[C@@H](N/C=C/SC)[C@@H]1CO1: 1.4
C=C[C@@H](N/C=C\SC)[C@H]1CO1: 0.3
C=C[C@@H](N/C=C/SC)[C@H]1CO1: 2.0

C11H12ClNO (±0.2 kcal/mol):

C=C[C@@H](N/C=C\Cl)Oc1ccccc1: 0.0
C=C[C@@H](N/C=C/Cl)Oc1ccccc1: 2.0